**Conformers (calculated, isolated molecules, atoms numbered as in the SMILES, hydrogens last, machine-learned potential, ±0.1 kcal/mol)**

C=CC/C=N/C(=O)CBr:

{"conformer": "1", "shape": "C1-C2-C3-C4 -114°; C2-C3-C4-N5 -112°; C4-N5-C6-O7 63°; N5-C6-C8-Br9 68°", "relative_energy_kcal_per_mol": 0.00}
{"conformer": "2", "shape": "C1-C2-C3-C4 -17°; C2-C3-C4-N5 118°; C4-N5-C6-O7 -63°; N5-C6-C8-Br9 -70°", "relative_energy_kcal_per_mol": 0.05}
{"conformer": "3", "shape": "C1-C2-C3-C4 -114°; C2-C3-C4-N5 -119°; C4-N5-C6-O7 -64°; N5-C6-C8-Br9 -71°", "relative_energy_kcal_per_mol": 0.13}
{"conformer": "4", "shape": "C1-C2-C3-C4 15°; C2-C3-C4-N5 -117°; C4-N5-C6-O7 -59°; N5-C6-C8-Br9 -69°", "relative_energy_kcal_per_mol": 0.31}
{"conformer": "5", "shape": "C1-C2-C3-C4 -117°; C2-C3-C4-N5 126°; C4-N5-C6-O7 -58°; N5-C6-C8-Br9 -69°", "relative_energy_kcal_per_mol": 0.49}

17
C=CC/C=N/C(=O)CBr conformer 1, 0.00 kcal/mol
C 3.203 0.640 -0.424
C 1.983 0.887 0.049
C 1.270 0.007 1.038
C 0.062 -0.607 0.407
N -1.116 -0.292 0.767
C -2.188 -0.933 0.130
O -2.385 -2.123 0.183
C -3.143 0.009 -0.559
Br -2.246 0.828 -2.074
H 3.766 -0.226 -0.100
H 3.671 1.299 -1.140
H 1.438 1.758 -0.294
H 1.942 -0.789 1.364
H 0.948 0.578 1.908
H 0.231 -1.316 -0.407
H -3.443 0.820 0.096
H -3.993 -0.540 -0.945

17
C=CC/C=N/C(=O)CBr conformer 2, 0.05 kcal/mol
C -0.352 -2.438 -0.331
C 0.550 -2.071 -1.241
C 1.054 -0.667 -1.435
C 0.183 0.359 -0.797
N 0.606 1.124 0.126
C -0.265 2.108 0.615
O -0.700 3.010 -0.058
C -0.541 2.006 2.095
Br -1.634 0.435 2.429
H -0.658 -3.470 -0.243
H -0.799 -1.728 0.353
H 0.981 -2.820 -1.894
H 1.093 -0.452 -2.508
H 2.068 -0.564 -1.048
H -0.848 0.429 -1.153
H -1.108 2.866 2.426
H 0.372 1.872 2.664

17
C=CC/C=N/C(=O)CBr conformer 3, 0.13 kcal/mol
C 1.844 -0.043 -2.949
C 0.855 -0.549 -2.215
C -0.131 0.285 -1.448
C 0.038 0.077 0.024
N -0.898 -0.384 0.750
C -0.628 -0.609 2.108
O 0.176 -1.417 2.505
C -1.506 0.181 3.046
Br -1.008 2.056 2.946
H 1.983 1.026 -3.041
H 2.534 -0.682 -3.479
H 0.738 -1.623 -2.137
H -1.156 0.031 -1.713
H 0.038 1.340 -1.674
H 1.013 0.326 0.450
H -1.342 -0.141 4.067
H -2.550 0.124 2.760

17
C=CC/C=N/C(=O)CBr conformer 4, 0.31 kcal/mol
C 0.614 -2.742 0.434
C -0.457 -2.559 -0.336
C -1.037 -1.218 -0.699
C -0.094 -0.100 -0.419
N -0.360 0.809 0.429
C 0.632 1.770 0.680
O 1.737 1.498 1.085
C 0.171 3.193 0.498
Br -0.136 3.523 -1.392
H 1.162 -1.914 0.864
H 0.967 -3.737 0.660
H -0.979 -3.420 -0.735
H -1.273 -1.211 -1.767
H -1.968 -1.043 -0.160
H 0.854 -0.098 -0.964
H -0.774 3.372 0.999
H 0.943 3.879 0.823

C=CC/C=N\C(=O)CBr:

{"conformer": "1", "shape": "C1-C2-C3-C4 -112°; C2-C3-C4-N5 -101°; C4-N5-C6-O7 68°; N5-C6-C8-Br9 70°", "relative_energy_kcal_per_mol": 0.00}
{"conformer": "2", "shape": "C1-C2-C3-C4 -113°; C2-C3-C4-N5 -106°; C4-N5-C6-O7 69°; N5-C6-C8-Br9 72°", "relative_energy_kcal_per_mol": 0.01}
{"conformer": "3", "shape": "C1-C2-C3-C4 -112°; C2-C3-C4-N5 -125°; C4-N5-C6-O7 -72°; N5-C6-C8-Br9 -73°", "relative_energy_kcal_per_mol": 0.15}
{"conformer": "4", "shape": "C1-C2-C3-C4 122°; C2-C3-C4-N5 -135°; C4-N5-C6-O7 -70°; N5-C6-C8-Br9 -70°", "relative_energy_kcal_per_mol": 0.49}
{"conformer": "5", "shape": "C1-C2-C3-C4 -106°; C2-C3-C4-N5 121°; C4-N5-C6-O7 -72°; N5-C6-C8-Br9 -70°", "relative_energy_kcal_per_mol": 0.67}

17
C=CC/C=N\C(=O)CBr conformer 1, 0.00 kcal/mol
C 3.122 -0.060 0.829
C 1.798 0.080 0.846
C 0.876 -0.546 -0.164
C 0.252 0.533 -1.004
N -0.916 1.020 -0.882
C -1.771 0.604 0.141
O -1.578 0.843 1.311
C -3.041 -0.053 -0.340
Br -2.617 -1.788 -1.106
H 3.615 -0.659 0.074
H 3.743 0.411 1.576
H 1.318 0.684 1.606
H 1.440 -1.214 -0.815
H 0.099 -1.122 0.339
H 0.881 0.969 -1.776
H -3.513 0.522 -1.129
H -3.708 -0.224 0.495

17
C=CC/C=N\C(=O)CBr conformer 2, 0.01 kcal/mol
C -1.896 -0.156 2.643
C -1.375 0.229 1.480
C -0.435 -0.613 0.663
C 0.925 0.027 0.649
N 1.474 0.647 -0.315
C 0.807 0.844 -1.525
O -0.145 1.580 -1.652
C 1.457 0.166 -2.706
Br 1.193 -1.755 -2.561
H -1.676 -1.128 3.064
H -2.564 0.488 3.197
H -1.606 1.206 1.072
H -0.347 -1.605 1.109
H -0.808 -0.721 -0.355
H 1.485 -0.020 1.580
H 2.529 0.326 -2.719
H 0.983 0.486 -3.625

17
C=CC/C=N\C(=O)CBr conformer 3, 0.15 kcal/mol
C -2.089 -0.156 2.398
C -1.120 0.185 1.551
C -1.039 -0.299 0.132
C 0.141 -1.211 -0.048
N 1.088 -1.101 -0.887
C 1.115 -0.094 -1.853
O 0.389 -0.073 -2.819
C 2.236 0.901 -1.674
Br 1.841 2.046 -0.153
H -2.099 0.210 3.414
H -2.901 -0.802 2.093
H -0.318 0.835 1.880
H -0.975 0.536 -0.566
H -1.939 -0.869 -0.109
H 0.191 -2.059 0.633
H 3.177 0.411 -1.450
H 2.304 1.541 -2.544

17
C=CC/C=N\C(=O)CBr conformer 4, 0.49 kcal/mol
C -1.821 -1.120 -1.739
C -0.807 -1.686 -1.088
C 0.455 -0.962 -0.722
C 0.692 -0.994 0.761
N 1.038 -0.028 1.509
C 1.311 1.241 0.992
O 2.281 1.494 0.316
C 0.364 2.316 1.467
Br -1.384 2.027 0.669
H -2.708 -1.682 -1.988
H -1.783 -0.081 -2.039
H -0.874 -2.727 -0.794
H 0.439 0.062 -1.089
H 1.311 -1.463 -1.188
H 0.552 -1.956 1.250
H 0.221 2.272 2.541
H 0.713 3.287 1.140

C=C(C)COC(=O)/C=C/[SiH3]:

{"conformer": "1", "shape": "C1-C2-C4-O5 121°; C2-C4-O5-C6 177°; C4-O5-C6-O7 -1°; O5-C6-C8-C9 -179°", "relative_energy_kcal_per_mol": 0.00}
{"conformer": "2", "shape": "C1-C2-C4-O5 0°; C2-C4-O5-C6 -180°; C4-O5-C6-O7 0°; O5-C6-C8-C9 180°", "relative_energy_kcal_per_mol": 0.23}
{"conformer": "3", "shape": "C1-C2-C4-O5 117°; C2-C4-O5-C6 -87°; C4-O5-C6-O7 -3°; O5-C6-C8-C9 179°", "relative_energy_kcal_per_mol": 0.31}
{"conformer": "4", "shape": "C1-C2-C4-O5 -121°; C2-C4-O5-C6 -177°; C4-O5-C6-O7 1°; O5-C6-C8-C9 1°", "relative_energy_kcal_per_mol": 0.55}
{"conformer": "5", "shape": "C1-C2-C4-O5 0°; C2-C4-O5-C6 -179°; C4-O5-C6-O7 0°; O5-C6-C8-C9 0°", "relative_energy_kcal_per_mol": 0.82}

C=C(C)COC(=O)/C=C\[SiH3]:

{"conformer": "1", "shape": "C1-C2-C4-O5 -124°; C2-C4-O5-C6 -175°; C4-O5-C6-O7 0°; O5-C6-C8-C9 -178°", "relative_energy_kcal_per_mol": 0.00}
{"conformer": "2", "shape": "C1-C2-C4-O5 -121°; C2-C4-O5-C6 -99°; C4-O5-C6-O7 0°; O5-C6-C8-C9 -180°", "relative_energy_kcal_per_mol": 0.09}
{"conformer": "3", "shape": "C1-C2-C4-O5 0°; C2-C4-O5-C6 -180°; C4-O5-C6-O7 0°; O5-C6-C8-C9 -180°", "relative_energy_kcal_per_mol": 0.24}
{"conformer": "4", "shape": "C1-C2-C4-O5 117°; C2-C4-O5-C6 -88°; C4-O5-C6-O7 -2°; O5-C6-C8-C9 179°", "relative_energy_kcal_per_mol": 0.25}

C[Si](C)(C)/C(=C\c1cc2cccnc2o1)n1cccc1:

{"conformer": "1", "shape": "C1-Si2-C5-C6 -40°; C5-C6-C7-C8 168°; Si2-C5-N16-C17 -126°", "relative_energy_kcal_per_mol": 0.00}
{"conformer": "2", "shape": "C1-Si2-C5-C6 142°; C5-C6-C7-C8 47°; Si2-C5-N16-C17 -54°", "relative_energy_kcal_per_mol": 2.28}
{"conformer": "3", "shape": "C1-Si2-C5-C6 143°; C5-C6-C7-C8 60°; Si2-C5-N16-C17 132°", "relative_energy_kcal_per_mol": 2.30}

[SiH3]c1cc(-c2ccco2)n[nH]1:

{"conformer": "1", "shape": "C3-C4-C5-C6 180°", "relative_energy_kcal_per_mol": 0.00}
{"conformer": "2", "shape": "C3-C4-C5-C6 1°", "relative_energy_kcal_per_mol": 1.54}

19
[SiH3]c1cc(-c2ccco2)n[nH]1 conformer 1, 0.00 kcal/mol
Si 3.656 -1.213 -0.373
C 1.830 -0.927 -0.218
C 1.071 0.218 -0.049
C -0.268 -0.221 -0.004
C -1.464 0.576 0.159
C -2.788 0.272 0.214
C -3.474 1.514 0.390
C -2.516 2.472 0.428
O -1.280 1.920 0.289
N -0.349 -1.547 -0.133
N 0.923 -1.941 -0.259
H 3.848 -2.669 -0.524
H 4.194 -0.519 -1.556
H 4.362 -0.742 0.830
H 1.423 1.231 0.030
H -3.207 -0.715 0.137
H -4.534 1.671 0.476
H -2.541 3.539 0.542
H 1.113 -2.920 -0.378

19
[SiH3]c1cc(-c2ccco2)n[nH]1 conformer 2, 1.54 kcal/mol
Si 0.215 3.830 0.403
C 0.394 2.022 0.032
C -0.370 0.920 0.371
C 0.282 -0.189 -0.209
C -0.125 -1.577 -0.141
C -1.194 -2.181 0.448
C -1.063 -3.578 0.176
C 0.071 -3.710 -0.554
O 0.656 -2.501 -0.758
N 1.380 0.187 -0.867
N 1.421 1.514 -0.705
H -1.048 4.351 -0.147
H 0.243 4.066 1.857
H 1.355 4.518 -0.235
H -1.272 0.916 0.958
H -1.975 -1.692 1.003
H -1.722 -4.371 0.482
H 0.577 -4.552 -0.986
H 2.175 2.026 -1.127